Calculated acidities (gas phase, 298.15 K, ±0.02 eV)

(4-aminophenyl)cyclobutane, Nc1ccc(C2CCC2)cc1

ion formed	atom	deprotonation enthalpy (eV)
[NH-]c1ccc(C2CCC2)cc1	N	15.880

Nc1ccc(C2CCC2C(F)(F)F)cc1

ion formed	atom	deprotonation enthalpy (eV)
[NH-]c1ccc(C2CCC2C(F)(F)F)cc1	N	15.712